Computed proton affinities (gas phase, 298.15 K, from a machine-learned potential, ±2 kJ/mol)

CCCC#CCN(C)C

ion formed        atom  proton affinity (kJ/mol)
CCCC#CC[NH+](C)C  N     960.0

COCCC(=S)CF

ion formed       atom  proton affinity (kJ/mol)
C[OH+]CCC(=S)CF  O     854.1
COCCC(=[SH+])CF  S     851.1

CC#CC1CCC=CC1CC(=O)O

ion formed                atom  proton affinity (kJ/mol)
CC#CC1CCC=CC1CC(O)=[OH+]  O     860.9

CC(C)(O)CCN

ion formed        atom  proton affinity (kJ/mol)
CC(C)(O)CC[NH3+]  N     959.4